Isomers (calculated, isolated molecules, 298.15 K, ±0.011 eV)

C17H26N2O3

isomer,enthalpy above the lowest of these (eV)
C=C[C@@H]1C[C@@H]2C[C@@H](NC(=O)N3CCCC3)CC[C@@]21C(=O)OC,0.000
C=C[C@@H]1C[C@@H]2C[C@H](NC(=O)N3CCCC3)CC[C@@]21C(=O)OC,0.077
C=C[C@@H]1C[C@H]2C[C@@H](NC(=O)N3CCCC3)CC[C@@]21C(=O)OC,0.446
C=C[C@@H]1C[C@@H]2C[C@@H](NC(=O)N3CCCC3)CC[C@]21C(=O)OC,0.460

C7H5F3O2

isomer,enthalpy above the lowest of these (eV)
FC(F)(F)O/C=C\c1ccco1,0.000
FC(F)(F)O/C=C/c1ccco1,0.011

C13H17N3O3S

isomer,enthalpy above the lowest of these (eV)
O=[N+]([O-])[C@@]12CCS[C@H](Nc3ccccn3)[C@@H]1CCOC2,0.000
O=[N+]([O-])[C@@]12CCS[C@H](Nc3ccccn3)[C@H]1CCOC2,0.000
O=[N+]([O-])[C@@]12CCS[C@@H](Nc3ccccn3)[C@@H]1CCOC2,0.040
O=[N+]([O-])[C@@]12CCS[C@@H](Nc3ccccn3)[C@H]1CCOC2,0.157

C7H12O2S

isomer,enthalpy above the lowest of these (eV)
CS(=O)(=O)/C=C/CC1CC1,0.000
CS(=O)(=O)/C=C\CC1CC1,0.111